# Conformers of C[SiH2]CBr, computed (gas phase, atoms numbered as in the SMILES, hydrogens last, machine-learned potential, ±0.004 eV)

| conformer | shape | ΔE (eV) |
| --- | --- | --- |
| 1 | C1-Si2-C3-Br4 -61° | 0.000 |
| 2 | C1-Si2-C3-Br4 -180° | 0.025 |

11
C[SiH2]CBr conformer 1, 0.000 eV
C 0.3455 -1.5192 0.2091
Si 0.2548 0.0734 -0.7439
C -0.3418 1.4726 0.3569
Br -2.1315 1.0634 1.0228
H 0.7180 -2.3269 -0.4207
H 1.0164 -1.4200 1.0623
H -0.6389 -1.8001 0.5805
H 1.5939 0.4573 -1.2456
H -0.6699 -0.0342 -1.8885
H 0.2803 1.6146 1.2370
H -0.4268 2.4191 -0.1697

11
C[SiH2]CBr conformer 2, 0.025 eV
C -1.2001 -1.1033 -0.2652
Si -0.4095 0.4967 0.2744
C 1.4373 0.4416 -0.0537
Br 2.2358 2.1219 0.5333
H -1.0486 -1.2788 -1.3302
H -0.7850 -1.9500 0.2815
H -2.2739 -1.0797 -0.0797
H -0.9733 1.6370 -0.4727
H -0.6091 0.7148 1.7197
H 1.9447 -0.3436 0.5006
H 1.6819 0.3432 -1.1080